# Computed conformers of NC(=O)/C=C\B(O)O (gas phase, atoms numbered as in the SMILES, hydrogens last, machine-learned potential, ±0.4 kJ/mol)

| conformer | shape | ΔE (kJ/mol) |
| --- | --- | --- |
| 1 | H9-N1-C2-O3 180°; N1-C2-C4-C5 180°; C4-C5-B6-O7 -179°; C5-B6-O7-H13 180°; C5-B6-O8-H14 0°; hydrogen bond O8-H···O3 1.68 Å | 0.00 |
| 2 | H9-N1-C2-O3 178°; N1-C2-C4-C5 180°; C4-C5-B6-O7 -180°; C5-B6-O7-H13 0°; C5-B6-O8-H14 0°; hydrogen bond O8-H···O3 1.69 Å | 15.76 |
| 3 | H9-N1-C2-O3 -179°; N1-C2-C4-C5 -3°; C4-C5-B6-O7 3°; C5-B6-O7-H13 180°; C5-B6-O8-H14 0°; hydrogen bond N1-H···O7 1.84 Å | 31.03 |